A relaxed molecule: calculated positions (Å); atoms in the order of the SMILES, hydrogens last

| atom | x (Å) | y (Å) | z (Å) |
| --- | --- | --- | --- |
| C1 | 2.985 | -1.865 | -3.217 |
| C2 | 3.339 | -0.919 | -2.102 |
| O3 | 4.453 | -0.470 | -1.942 |
| N4 | 2.294 | -0.614 | -1.249 |
| C5 | 2.459 | 0.197 | -0.162 |
| C6 | 1.464 | 0.524 | 0.692 |
| C7 | 0.092 | 0.047 | 0.538 |
| O8 | -0.246 | -0.694 | -0.384 |
| C9 | -0.898 | 0.482 | 1.594 |
| C10 | -2.360 | 0.292 | 1.213 |
| C11 | -2.756 | 1.246 | 0.092 |
| C12 | -3.249 | 0.497 | 2.432 |
| H13 | 3.491 | -1.543 | -4.122 |
| H14 | 1.913 | -1.925 | -3.390 |
| H15 | 3.354 | -2.855 | -2.956 |
| H16 | 1.360 | -0.979 | -1.390 |
| H17 | 3.468 | 0.566 | -0.036 |
| H18 | 1.695 | 1.175 | 1.522 |
| H19 | -0.702 | 1.526 | 1.853 |
| H20 | -0.660 | -0.098 | 2.493 |
| H21 | -2.480 | -0.731 | 0.852 |
| H22 | -2.640 | 2.283 | 0.418 |
| H23 | -2.142 | 1.093 | -0.794 |
| H24 | -3.799 | 1.101 | -0.189 |
| H25 | -2.999 | -0.204 | 3.230 |
| H26 | -3.136 | 1.509 | 2.826 |
| H27 | -4.299 | 0.356 | 2.175 |

SMILES: CC(=O)N/C=C\C(=O)CC(C)C